A relaxed molecule: calculated positions (Å); atoms in no particular order

atom,x (Å),y (Å),z (Å)
C1,0.192,0.369,0.466
H2,0.023,1.444,0.398
H3,2.322,-1.403,0.376
F4,-0.609,-1.662,-0.437
H5,-0.048,0.053,1.482
O6,-2.576,1.098,-0.469
Si7,2.003,0.004,0.090
O8,-2.789,-0.792,0.590
H9,2.252,0.290,-1.336
N10,-2.180,0.007,-0.089
C11,-0.752,-0.317,-0.485
H12,2.830,0.887,0.929
H13,-0.668,0.023,-1.514

Bonds of each atom but hydrogen, with their lengths:
C1: H2 1.090, H5 1.091, Si7 1.885, C11 1.505
F4: C11 1.353
O6: N10 1.221
Si7: C1 1.885, H3 1.471, H9 1.476, H12 1.472
O8: N10 1.213
N10: O6 1.221, O8 1.213, C11 1.517
C11: C1 1.505, F4 1.353, N10 1.517, H13 1.087

Double bond: O6=N10

C11 [C@H]: H13, F4, C1 anticlockwise seen from N10

SMILES: O=[N+]([O-])[C@H](F)C[SiH3]

Atoms in the order of the SMILES: O6, N10, O8, C11, F4, C1, Si7